# Computed conformers (gas phase, atoms numbered as in the SMILES, hydrogens last, from a machine-learned potential, ±0.4 kJ/mol)

## CC#C/C=C(/O)CF

conformer  shape                                 ΔE (kJ/mol)
1          C4-C5-O6-H13 164°; C4-C5-C7-F8 -148°  0.0
2          C4-C5-O6-H13 -5°; C4-C5-C7-F8 115°    6.6
3          C4-C5-O6-H13 5°; C4-C5-C7-F8 -116°    6.6
4          C4-C5-O6-H13 1°; C4-C5-C7-F8 0°       17.6

## CC#C/C=C(\O)CF

conformer  shape                                 ΔE (kJ/mol)
1          C4-C5-O6-H13 0°; C4-C5-C7-F8 0°       0.0
2          C4-C5-O6-H13 164°; C4-C5-C7-F8 -138°  14.3
3          C4-C5-O6-H13 -179°; C4-C5-C7-F8 0°    26.9

## CC#C/C=C(/O)CO

conformer  shape                                                                                     ΔE (kJ/mol)
1          C4-C5-O6-H13 -168°; C4-C5-C7-O8 146°; C5-C7-O8-H16 -76°; hydrogen bond O6-H···O8 2.09 Å   0.0
2          C4-C5-O6-H13 167°; C4-C5-C7-O8 -153°; C5-C7-O8-H16 -161°; hydrogen bond O6-H···O8 1.98 Å  3.0
3          C4-C5-O6-H13 180°; C4-C5-C7-O8 -178°; C5-C7-O8-H16 -176°; hydrogen bond O6-H···O8 1.90 Å  4.5
4          C4-C5-O6-H13 5°; C4-C5-C7-O8 -112°; C5-C7-O8-H16 -168°                                    18.0